Tautomers, computed (gas phase, 298.15 K, ±2 kJ/mol):

tautomer A: tautomer B | ΔH (A to B) (kJ/mol) | ΔG (A to B) (kJ/mol) | B at equilibrium (%)
- CC(=O)NCC(=O)N(C)CC(N)=O: C=C(O)NC=C(O)N(C)CC(N)=O | 195 | 197 | <1
- CC(=O)NCC(=O)N(C)CC(N)=O: C=C(O)NC=C(O)N(C)CC(=N)O | 265 | 264 | <1
- CC(=O)NCC(=O)N(C)CC(N)=O: CC(=O)NC=C(O)N(C)CC(N)=O | 86 | 90 | <1
- CC(=O)NCC(=O)N(C)CC(N)=O: CC(O)=NCC(=O)N(C)CC(N)=O | 53 | 55 | <1
- CC(=O)NCC(=O)N(C)CC=O: CC(=O)NC=C(O)N(C)CC=O | 90 | 95 | <1
- CC(=O)NCC(=O)N(C)CC=O: C=C(O)NCC(=O)N(C)C=CO | 139 | 145 | <1
- CC(=O)NCC(=O)N(C)CC=O: CC(O)=NC=C(O)N(C)CC=O | 131 | 133 | <1
- CC(=O)NCC(=O)N(C)CC=O: C=C(O)NC=C(O)N(C)C=CO | 233 | 239 | <1
- CC(=O)NCC(=O)N(C)CCc1ccccc1: C=C(O)NCC(=O)N(C)CCc1ccccc1 | 119 | 120 | <1
- CC(=O)NCC(=O)N(C)CCc1ccccc1: C=C(O)NC=C(O)N(C)CCc1ccccc1 | 198 | 202 | <1
- CC(=O)NCC(=O)N(C)CCc1ccccc1: CC(O)=NCC(=O)N(C)CCc1ccccc1 | 47 | 54 | <1
- CC(=O)NCC(=O)N(C)CCc1ccccc1: CC(=O)NC=C(O)N(C)CCc1ccccc1 | 88 | 93 | <1
- CC(=O)NCC(=O)N(C)CCl: CC(O)=NCC(=O)N(C)CCl | 53 | 59 | <1
- CC(=O)NCC(=O)N(C)CCl: CC(O)=NC=C(O)N(C)CCl | 114 | 120 | <1
- CC(=O)NCC(=O)N(C)CCl: C=C(O)NCC(=O)N(C)CCl | 109 | 112 | <1
- CC(=O)NCC(=O)N(C)CCl: CC(=O)NC=C(O)N(C)CCl | 70 | 78 | <1
- CC(=O)NCC(=O)N(C)CF: CC(O)=NC=C(O)N(C)CF | 119 | 124 | <1
- CC(=O)NCC(=O)N(C)CF: CC(=O)NC=C(O)N(C)CF | 73 | 81 | <1
- CC(=O)NCC(=O)N(C)CF: C=C(O)NC=C(O)N(C)CF | 205 | 212 | <1
- CC(=O)NCC(=O)N(C)CF: C=C(O)NCC(=O)N(C)CF | 113 | 120 | <1
- CC(=O)NCC(=O)N(C)CN: CC(O)=NC=C(O)N(C)CN | 134 | 141 | <1
- CC(=O)NCC(=O)N(C)CN: C=C(O)NCC(=O)N(C)CN | 113 | 117 | <1
- CC(=O)NCC(=O)N(C)CN: CC(O)=NCC(=O)N(C)CN | 45 | 54 | <1
- CC(=O)NCC(=O)N(C)CN: CC(=O)NC=C(O)N(C)CN | 85 | 92 | <1
- CC(=O)NCC(=O)N(C)CS: CC(=O)NC=C(O)N(C)CS | 81 | 88 | <1
- CC(=O)NCC(=O)N(C)CS: C=C(O)NCC(=O)N(C)CS | 114 | 117 | <1
- CC(=O)NCC(=O)N(C)CS: C=C(O)NC=C(O)N(C)CS | 189 | 194 | <1
- CC(=O)NCC(=O)N(C)CS: CC(O)=NCC(=O)N(C)CS | 49 | 56 | <1
- CC(=O)NCC(=O)N(C)CS(C)(=O)=O: C=C(O)NCC(=O)N(C)CS(C)(=O)=O | 113 | 114 | <1
- CC(=O)NCC(=O)N(C)CS(C)(=O)=O: CC(O)=NC=C(O)N(C)CS(C)(=O)=O | 121 | 123 | <1
- CC(=O)NCC(=O)N(C)CS(C)(=O)=O: CC(=O)NC=C(O)N(C)CS(C)(=O)=O | 73 | 78 | <1
- CC(=O)NCC(=O)N(C)CS(C)(=O)=O: CC(O)=NCC(=O)N(C)CS(C)(=O)=O | 52 | 54 | <1
- CC(=O)NCC(=O)N(C)C[N+](=O)[O-]: C=C(O)NC=C(O)N(C)C[N+](=O)[O-] | 182 | 188 | <1
- CC(=O)NCC(=O)N(C)C[N+](=O)[O-]: C=C(O)NCC(=O)N(C)C[N+](=O)[O-] | 113 | 117 | <1
- CC(=O)NCC(=O)N(C)C[N+](=O)[O-]: CC(O)=NC=C(O)N(C)C[N+](=O)[O-] | 117 | 121 | <1
- CC(=O)NCC(=O)N(C)C[N+](=O)[O-]: CC(O)=NCC(=O)N(C)C[N+](=O)[O-] | 53 | 59 | <1
- CC(=O)NCN(C)C(=O)CBr: C=C(O)NCN(C)C(O)=CBr | 199 | 205 | <1
- CC(=O)NCN(C)C(=O)CBr: CC(O)=NCN(C)C(=O)CBr | 46 | 52 | <1
- CC(=O)NCN(C)C(=O)CBr: C=C(O)NCN(C)C(=O)CBr | 109 | 116 | <1
- CC(=O)NCN(C)C(=O)CBr: CC(=O)NCN(C)C(O)=CBr | 93 | 94 | <1
- CC(=O)NCN(C)C(=O)CC(=O)O: CC(O)=NCN(C)C(=O)CC(=O)O | 47 | 49 | <1
- CC(=O)NCN(C)C(=O)CC(=O)O: CC(O)=NCN(C)C(O)=CC(=O)O | 78 | 82 | <1
- CC(=O)NCN(C)C(=O)CC(=O)O: CC(O)=NCN(C)C(=O)C=C(O)O | 73 | 80 | <1
- CC(=O)NCN(C)C(=O)CC(=O)O: C=C(O)NCN(C)C(=O)CC(=O)O | 106 | 108 | <1